Proton affinities (computed, gas phase, 298.15 K, from a machine-learned potential, ±0.019 eV)

NCCC(Cl)C(F)F:

{"ion_formed": "[NH3+]CCC(Cl)C(F)F", "atom": "N", "proton_affinity_ev": 9.484}

NC=CCCl:

{"ion_formed": "[NH3+]C=CCCl", "atom": "N", "proton_affinity_ev": 8.999}

C=CN1C=CCC1:

{"ion_formed": "C=C[NH+]1C=CCC1", "atom": "N", "proton_affinity_ev": 9.322}